**Conformers (calculated, gas phase, atoms numbered as in the SMILES, hydrogens last, from a machine-learned potential, ±0.4 kJ/mol)**

CC#C[C@H]1C=C[C@@H](P(C)C)C=C1

{"conformer": "1", "shape": "C6-C7-P8-C9 51°", "energy_above_the_lowest_kj_per_mol": 0.0}
{"conformer": "2", "shape": "C6-C7-P8-C9 -168°", "energy_above_the_lowest_kj_per_mol": 7.8}

CC#C[C@H]1C=C[C@H](P(C)C)C=C1

{"conformer": "1", "shape": "C6-C7-P8-C9 48°", "energy_above_the_lowest_kj_per_mol": 0.0}
{"conformer": "2", "shape": "C6-C7-P8-C9 69°", "energy_above_the_lowest_kj_per_mol": 4.2}

O=[N+]([O-])c1ccc([C@@H](O)Cl)cc1

{"conformer": "1", "shape": "O1-N2-C4-C5 179°; C6-C7-C8-O9 -28°; C7-C8-O9-H16 178°", "energy_above_the_lowest_kj_per_mol": 0.0}
{"conformer": "2", "shape": "O1-N2-C4-C5 179°; C6-C7-C8-O9 -49°; C7-C8-O9-H16 -31°", "energy_above_the_lowest_kj_per_mol": 14.8}